## Dissociation curves of CC(=O)[C@@H](O)Cl and CNC, H···N, calculated (gas phase, molecules kept rigid in the shapes that they have in contact, zero with the same shapes far apart, machine-learned potential, ±0.004 eV)

distance (Å)  interaction energy (eV)
1.28          -0.160
1.48          -0.555
1.68          -0.639
1.88          -0.595
2.08          -0.507
2.38          -0.370
2.68          -0.259
3.18          -0.139
3.68          -0.075
4.68          -0.024
5.68          -0.008
7.68          -0.001